Isomers (calculated, gas phase, 298.15 K, machine-learned potential, ±0.9 kJ/mol)

C12H18O:

isomer: relative enthalpy (kJ/mol)
- CC(=O)C/C=C/[C@H]1C[C@@H]1C1CCC1: 0.0
- CC(=O)C/C=C\[C@H]1C[C@@H]1C1CCC1: 0.4
- CC(=O)C/C=C\[C@H]1C[C@H]1C1CCC1: 2.4
- CC(=O)C/C=C/[C@H]1C[C@H]1C1CCC1: 0.8

C13H24N2OS2:

- NN[C@H]1COC[C@H]2CC[C@@H]3SCCCSC[C@H]3[C@@H]21: 3.0
- NN[C@H]1COC[C@H]2CC[C@H]3SCCCSC[C@H]3[C@@H]21: 1.2
- NN[C@H]1COC[C@@H]2CC[C@H]3SCCCSC[C@@H]3[C@@H]21: 0.0
- NN[C@H]1COC[C@H]2CC[C@H]3SCCCSC[C@@H]3[C@@H]21: 8.2

C9H15N3OSi:

- Cc1nnccc1[Si](C)(C)C/C=N/O: 6.4
- Cc1nnccc1[Si](C)(C)C/C=N\O: 0.0

C9H14O:

- CC[C@@H]1C=C[C@@H](OC)C=C1: 0.7
- CC[C@@H]1C=C[C@H](OC)C=C1: 0.0

C8H16N2O:

- C[C@H]1CCCC[C@@H](C(N)=O)N1: 1.3
- C[C@H]1CCCC[C@H](C(N)=O)N1: 0.0

C6H6N2O2:

- CC#C/N=C\C=C/[N+](=O)[O-]: 15.4
- CC#C/N=C/C=C\[N+](=O)[O-]: 8.3
- CC#C/N=C/C=C/[N+](=O)[O-]: 0.0
- CC#C/N=C\C=C\[N+](=O)[O-]: 4.3

C17H25N5OS:

- O=C(NC1(/N=C/c2ccsn2)CCNCC1)[C@H]1C[C@@H]2CCN[C@H]2C1: 43.7
- O=C(NC1(/N=C\c2ccsn2)CCNCC1)[C@H]1C[C@H]2CCN[C@@H]2C1: 76.9
- O=C(NC1(/N=C/c2ccsn2)CCNCC1)[C@H]1C[C@H]2CCN[C@@H]2C1: 53.6
- O=C(NC1(/N=C/c2ccsn2)CCNCC1)[C@H]1C[C@@H]2CCN[C@@H]2C1: 0.0

C7H10BrF:

- FC[C@H]1C=CCC[C@H]1Br: 2.3
- FC[C@H]1C=CCC[C@@H]1Br: 0.0